# Computed electron affinities of radicals (gas phase, 298.15 K, machine-learned potential, ±1.9 kJ/mol)

{"radical": "[C]#Cc1cocc1CC", "anion": "[C-]#Cc1cocc1CC", "electron_affinity_kj_per_mol": 297.4}
{"radical": "O=C(O)C(=O)[CH]CF", "anion": "O=C(O)C(=O)[CH-]CF", "electron_affinity_kj_per_mol": 306.9}
{"radical": "CSCCP([O])(=O)O", "anion": "CSCCP(=O)([O-])O", "electron_affinity_kj_per_mol": 365.4}